Geometry, computed (gas phase, Å, at the energy minimum)

29
C11H15NO2
C -0.922 -1.498 -2.845
C -0.840 -0.500 -1.874
H 0.430 1.225 -0.237
H -0.821 0.319 0.648
H 0.287 1.430 4.008
C 1.203 -0.249 1.118
C 0.099 0.856 3.102
H 2.212 -0.850 3.618
N 2.483 -0.252 0.354
H -3.221 1.590 -3.048
H 3.447 0.042 2.731
C -1.668 0.615 -1.944
H 1.718 1.652 1.938
H 0.987 -1.271 1.440
O 3.053 -1.315 0.361
C 1.399 0.679 2.322
H -1.890 -2.157 -4.629
C 0.148 0.242 0.152
H -0.303 -0.114 3.399
C -1.832 -1.379 -3.881
C -2.668 -0.266 -3.964
O 0.084 -0.709 -0.894
H -1.615 1.400 -1.206
H 2.625 0.798 4.094
C -2.580 0.721 -2.995
C 2.489 0.136 3.240
H -3.377 -0.174 -4.774
H -0.265 -2.353 -2.765
H -0.664 1.381 2.531
SMILES: CC(C)[C@@H](COc1ccccc1)N=O

30
C8H19NOSi
H 0.738 -0.690 2.105
H -0.520 -0.009 3.138
H 0.334 -3.375 -1.691
H -0.781 -1.588 0.695
H 0.680 1.326 0.670
N -2.466 0.302 1.337
H -1.555 1.199 -0.316
H 0.602 1.493 -1.890
H 1.220 0.501 -3.207
C 0.447 0.563 -2.440
C -0.165 1.143 1.341
H 2.211 -1.862 0.228
H 1.113 -2.584 -3.059
H -0.517 0.634 -2.946
C -1.262 0.510 0.481
C 0.307 0.239 2.475
H 0.173 2.991 2.416
C 2.162 -1.003 -0.443
H -0.971 3.145 1.078
C -0.935 -0.861 -0.108
C -0.634 2.490 1.882
H 2.370 -0.109 0.144
H -1.463 2.359 2.579
H -1.814 -1.206 -0.662
O -3.494 0.672 0.820
Si 0.511 -0.930 -1.319
C 0.310 -2.489 -2.327
H 2.965 -1.113 -1.175
H 1.072 0.747 3.062
H -0.637 -2.493 -2.868
SMILES: CC(C)[C@@H](C[Si](C)(C)C)N=O